## Computed geometry (isolated molecules, Å, at the energy minimum)

23
C10H11NO
H -0.077 -3.520 -2.611
C 0.031 -3.141 -1.579
C 1.040 -0.975 -2.216
C -0.561 -0.188 0.393
H 2.099 -2.727 -1.645
C 0.123 0.648 -0.497
H 1.243 -1.950 -0.297
H -0.806 -1.204 0.116
C -0.060 2.436 1.141
H 0.849 2.648 -0.778
N -1.080 2.029 3.303
H -1.838 1.519 3.724
H 0.613 1.016 -2.568
H 0.138 3.462 1.426
C 0.592 0.227 -1.823
C -0.975 0.273 1.634
O -0.759 -3.465 -0.726
H -1.505 -0.394 2.301
H -1.218 3.023 3.377
H 1.343 -1.079 -3.250
C 1.187 -2.199 -1.354
C -0.723 1.588 2.030
C 0.343 1.972 -0.100
SMILES: Nc1ccc(/C=C\CC=O)cc1

21
C8H11BrO
H 1.339 -1.164 1.962
H 0.846 -0.728 -2.814
C -0.877 0.105 -3.787
O -1.688 0.967 -3.571
H 1.618 1.436 1.340
H -0.312 0.804 3.637
C 0.381 -0.715 2.226
H 1.451 0.631 3.703
C -0.653 -0.370 -1.322
C -0.235 -0.723 -2.695
H -0.284 -1.488 2.605
H -0.554 -0.148 -4.810
C 0.222 -0.201 -0.327
C 0.603 1.358 1.730
C -0.138 0.171 1.062
H -1.217 0.307 1.151
H -1.715 -0.233 -1.158
H 1.282 -0.344 -0.527
H 0.128 2.335 1.691
C 0.579 0.570 3.057
Br -0.774 -2.570 -3.153
SMILES: O=C[C@H](Br)/C=C/C1CCC1

21
C8H11BrO
C -0.868 1.554 0.438
H -1.259 -2.288 -0.159
H 0.173 -2.430 0.880
C 0.552 -2.523 -1.363
H 1.098 -0.635 -2.510
H -0.625 -1.058 -2.481
C 0.350 2.058 1.121
C -0.191 -2.083 -0.084
H 1.193 1.380 1.090
C -0.959 0.398 -0.229
H -1.926 0.152 -0.658
O 0.673 1.995 3.487
Br 0.952 3.720 0.254
H 0.152 -3.367 -1.919
H -1.741 2.192 0.512
C 0.103 -0.609 -0.471
C 0.073 2.456 2.552
H 1.609 -2.696 -1.166
H -0.731 3.200 2.681
H 1.061 -0.307 -0.050
C 0.312 -1.107 -1.926
SMILES: O=C[C@H](Br)/C=C\C1CCC1

17
C6H7BrO3
H -3.407 -2.491 -1.446
C 3.109 0.337 0.527
C -2.165 -1.163 -1.026
O -1.719 -1.133 -2.141
C -0.452 0.429 -0.174
H 0.581 -0.108 1.583
H -2.539 0.414 0.300
O 3.101 -0.790 0.949
C -1.724 -0.294 0.123
C 0.597 0.435 0.647
Br 2.102 2.711 1.500
H -0.407 0.962 -1.116
H 4.045 0.858 0.273
C 1.849 1.151 0.319
H 1.837 1.574 -0.683
H -1.642 -0.904 1.021
O -3.165 -1.988 -0.658
SMILES: O=C[C@H](Br)/C=C/CC(=O)O

18
C6H9BrO2
H 1.368 -0.495 -0.752
C 0.410 -2.016 0.506
C 0.403 -0.866 -0.428
O 1.200 -0.505 2.183
H -1.584 2.136 0.264
H -1.589 1.233 -2.065
O 0.484 2.229 0.391
C -0.700 2.227 -0.376
C -0.710 1.115 -1.430
H -0.742 3.197 -0.868
H 0.181 1.221 -2.049
Br 1.480 -3.512 -0.164
H -0.587 -2.426 0.662
H -1.668 -0.588 -0.387
C -0.714 -0.212 -0.747
C 1.000 -1.647 1.856
H 0.548 1.400 0.878
H 1.221 -2.491 2.527
SMILES: O=C[C@H](Br)/C=C/CCO

21
C10H8BrClO
Br 2.755 3.237 0.722
C -0.834 -0.184 -0.159
C -0.882 -0.910 1.037
H -3.923 -1.009 -1.345
C -3.069 -0.978 -0.685
C 0.321 0.624 -0.554
C -1.943 -0.232 -1.007
C -3.087 -1.687 0.506
C 2.572 1.603 -0.380
C 1.471 0.755 0.118
C 3.945 0.973 -0.295
H -2.035 -2.215 2.297
H 2.391 1.982 -1.384
H -0.044 -0.892 1.718
O 4.140 -0.120 0.169
H 0.209 1.164 -1.490
Cl -4.483 -2.618 0.925
H -1.924 0.324 -1.935
H 1.653 0.241 1.052
C -1.999 -1.658 1.372
H 4.766 1.598 -0.680
SMILES: O=C[C@H](Br)/C=C/c1ccc(Cl)cc1